## Computed bond lengths and angles of CS[C@H]1[C@H](C[C@H]2CCCS2)[C@@]1(F)Cl (isolated molecules, atoms numbered as in the SMILES, hydrogens last)

bond,length (Å)
C1-S2,1.803
S2-C3,1.765
C3-C4,1.529
C4-C5,1.507
C5-C6,1.523
C6-C7,1.525
C7-C8,1.521
C8-C9,1.524
C9-S10,1.824
C4-C11,1.485
C11-F12,1.357
C11-Cl13,1.738
C11-C3,1.495
S10-C6,1.831
C1-H14,1.087
C1-H15,1.087
C1-H16,1.087
C3-H17,1.085
C4-H18,1.084
C5-H19,1.091
C5-H20,1.092
C6-H21,1.092
C7-H22,1.092
C7-H23,1.091
C8-H24,1.090
C8-H25,1.091
C9-H26,1.088
C9-H27,1.087

angle,value (degrees)
C1-S2-C3,99.1
S2-C3-C4,118.8
S2-C3-C11,123.0
C4-C3-C11,58.8
C3-C4-C5,120.7
C3-C4-C11,59.4
C5-C4-C11,121.4
C4-C5-C6,111.4
C5-C6-C7,114.6
C5-C6-S10,110.6
C7-C6-S10,105.4
C6-C7-C8,106.5
C7-C8-C9,106.0
C8-C9-S10,105.7